Tautomeric equilibria, computed (gas phase, 298.15 K, machine-learned potential, ±0.4 kcal/mol)

| tautomer A | tautomer B | ΔH (A to B) (kcal/mol) | ΔG (A to B) (kcal/mol) | B at equilibrium (%) |
| --- | --- | --- | --- | --- |
| O=C(O)CC1=CCCC1 | OC(O)=CC1=CCCC1 | 20.7 | 21.0 | <1 |
| O=CC1CCC=C1CF | OC=C1CCC=C1CF | 3.4 | 4.3 | <1 |
| O=[N+]([O-])C1C=CCC1 | [O-][N+](O)=C1C=CCC1 | 6.6 | 6.3 | <1 |
| OC1=CCCC1 | cyclopentanone (O=C1CCCC1) | -11.8 | -11.4 | >99 |
| OC1CCC=C1S | O=C1CCCC1S | -11.7 | -11.7 | >99 |
| OC1CCC=C1S | OC1=CCCC1S | -2.2 | -1.9 | 96 |
| OC1CCC=C1S | OC1CCCC1=S | -1.2 | -0.9 | 82 |
| OC1CCC=C1S | OC1=C(S)CCC1 | -4.9 | -5.0 | >99 |
| SC1=CCCC1 | S=C1CCCC1 | -1.4 | -0.6 | 75 |
| C#CCc1cnn[nH]1 | C#CCc1cn[nH]n1 | -3.8 | -3.8 | >99 |
| C#CCc1cnn[nH]1 | C#CCc1c[nH]nn1 | -1.0 | -1.1 | 86 |
| C=CCc1cnn[nH]1 | C=CCc1cn[nH]n1 | -3.4 | -3.4 | >99 |
| C=CCc1cnn[nH]1 | C=CCc1c[nH]nn1 | 0.4 | 0.4 | 34 |